Relaxed molecules: computed positions (pm); atoms in the order of the SMILES, hydrogens last

OC[C@@H](Cc1ccc(F)cc1)c1ccncc1:

O1: at (-131.0, -338.6, 117.0)
C2: at (-56.1, -234.5, 176.1)
C3: at (-57.5, -106.3, 93.3)
C4: at (19.4, 5.0, 166.6)
C5: at (8.1, 137.9, 97.1)
C6: at (-102.5, 219.7, 119.5)
C7: at (-117.6, 340.6, 52.7)
C8: at (-19.9, 378.5, -37.5)
F9: at (-33.4, 495.2, -102.6)
C10: at (91.4, 300.4, -62.7)
C11: at (104.4, 179.8, 5.3)
C12: at (-1.6, -129.6, -44.7)
C13: at (125.3, -184.0, -64.1)
C14: at (173.0, -201.5, -193.3)
N15: at (104.2, -168.9, -303.1)
C16: at (-17.1, -116.9, -284.2)
C17: at (-73.7, -96.0, -158.8)
H18: at (-92.2, -358.6, 31.4)
H19: at (47.2, -266.1, 194.5)
H20: at (-102.2, -215.4, 272.9)
H21: at (-161.6, -75.0, 82.6)
H22: at (124.4, -23.7, 175.3)
H23: at (-20.2, 13.2, 268.1)
H24: at (-178.0, 188.9, 190.7)
H25: at (-202.6, 405.0, 69.9)
H26: at (165.3, 333.7, -133.9)
H27: at (190.7, 117.3, -14.0)
H28: at (187.6, -212.3, 19.8)
H29: at (271.3, -243.8, -209.8)
H30: at (-72.2, -90.7, -373.6)
H31: at (-172.7, -53.1, -150.5)

Bonds of each atom but hydrogen, with their lengths:
O1: C2 141.2, H18 96.1
C2: O1 141.2, C3 152.6, H19 109.6, H20 108.9
C3: C2 152.6, C4 153.9, C12 150.7, H21 109.2
C4: C3 153.9, C5 150.4, H22 109.2, H23 109.3
C5: C4 150.4, C6 139.4, C11 139.5
C6: C5 139.4, C7 138.9, H24 108.3
C7: C6 138.9, C8 138.3, H25 108.0
C8: C7 138.3, F9 134.3, C10 138.3
F9: C8 134.3
C10: C8 138.3, C11 139.1, H26 107.9
C11: C5 139.5, C10 139.1, H27 108.3
C12: C3 150.7, C13 139.4, C17 139.1
C13: C12 139.4, C14 138.8, H28 108.3
C14: C13 138.8, N15 133.6, H29 108.3
N15: C14 133.6, C16 133.3
C16: N15 133.3, C17 139.2, H30 108.2
C17: C12 139.1, C16 139.2, H31 108.2

Aromatic bonds: C5:C6, C5:C11, C6:C7, C7:C8, C8:C10, C10:C11, C12:C13, C12:C17, C13:C14, C14:N15, N15:C16, C16:C17

Angles: O1–C2–C3 113°, C2–C3–C4 110°, C2–C3–C12 111°, C4–C3–C12 111°, C3–C4–C5 112°, C4–C5–C6 120°, C4–C5–C11 121°, C6–C5–C11 119°, C5–C6–C7 121°, C6–C7–C8 118°, C7–C8–F9 119°, C7–C8–C10 122°, F9–C8–C10 119°, C8–C10–C11 118°, C5–C11–C10 121°, C3–C12–C13 122°, C3–C12–C17 121°, C13–C12–C17 117°, C12–C13–C14 119°, C13–C14–N15 124°, C14–N15–C16 117°, N15–C16–C17 124°, C12–C17–C16 119°

COc1ccc(CC(=O)O/N=C\CN)cc1:

C1: at (-170.0, -431.4, -89.3)
O2: at (-168.6, -301.4, -145.1)
C3: at (-65.3, -220.4, -109.8)
C4: at (-65.5, -93.2, -167.0)
C5: at (35.8, -3.8, -137.2)
C6: at (139.3, -38.6, -49.9)
C7: at (246.9, 60.5, -12.8)
C8: at (213.8, 127.4, 118.7)
O9: at (267.4, 107.7, 223.3)
O10: at (108.2, 212.3, 98.5)
N11: at (64.1, 274.5, 218.5)
C12: at (-41.2, 342.2, 193.5)
C13: at (-112.2, 353.5, 61.1)
N14: at (-181.9, 232.4, 18.5)
C15: at (138.1, -165.5, 6.5)
C16: at (37.0, -256.9, -22.7)
H17: at (-81.0, -487.5, -118.3)
H18: at (-258.1, -480.2, -129.5)
H19: at (-176.8, -427.5, 19.4)
H20: at (-145.5, -66.4, -234.4)
H21: at (34.6, 94.6, -182.2)
H22: at (256.1, 136.6, -90.2)
H23: at (342.8, 11.1, 0.2)
H24: at (-80.2, 392.3, 281.3)
H25: at (-39.6, 379.9, -15.7)
H26: at (-184.6, 434.6, 66.8)
H27: at (-116.7, 155.0, 14.1)
H28: at (-253.0, 207.1, 85.9)
H29: at (216.8, -194.2, 75.0)
H30: at (39.5, -354.7, 22.8)

Bonds of each atom but hydrogen, with their lengths:
C1: O2 141.5, H17 109.1, H18 108.4, H19 109.0
O2: C1 141.5, C3 135.9
C3: O2 135.9, C4 139.5, C16 139.2
C4: C3 139.5, C5 138.4, H20 108.0
C5: C4 138.4, C6 139.8, H21 108.2
C6: C5 139.8, C7 150.9, C15 138.9
C7: C6 150.9, C8 151.2, H22 108.9, H23 108.7
C8: C7 151.2, O9 119.2, O10 137.0
O9: C8 119.2
O10: C8 137.0, N11 142.2
N11: O10 142.2, C12 127.7
C12: N11 127.7, C13 150.7, H24 108.4
C13: C12 150.7, N14 146.1, H25 108.9, H26 108.9
N14: C13 146.1, H27 101.3, H28 101.2
C15: C6 138.9, C16 139.4, H29 108.2
C16: C3 139.2, C15 139.4, H30 107.9

Double bonds: C8=O9, N11=C12
Aromatic bonds: C3:C4, C3:C16, C4:C5, C5:C6, C6:C15, C15:C16

Angles: C1–O2–C3 117°, O2–C3–C4 116°, O2–C3–C16 124°, C4–C3–C16 120°, C3–C4–C5 120°, C4–C5–C6 121°, C5–C6–C7 121°, C5–C6–C15 118°, C7–C6–C15 120°, C6–C7–C8 110°, C7–C8–O9 126°, C7–C8–O10 108°, O9–C8–O10 125°, C8–O10–N11 113°, O10–N11–C12 109°, N11–C12–C13 127°, C12–C13–N14 115°, C6–C15–C16 121°, C3–C16–C15 119°

F[C@@H]1C=C1Br:

F1: at (-75.2, 147.3, -86.2)
C2: at (-49.6, 56.5, 14.6)
C3: at (88.9, 5.9, 29.8)
C4: at (0.9, -75.1, -21.6)
Br5: at (-37.6, -239.4, -94.7)
H6: at (-116.5, 76.4, 97.3)
H7: at (189.2, 28.4, 60.7)

Bonds of each atom but hydrogen, with their lengths:
F1: C2 138.1
C2: F1 138.1, C3 148.2, C4 145.5, H6 108.2
C3: C2 148.2, C4 130.2, H7 107.3
C4: C2 145.5, C3 130.2, Br5 183.9
Br5: C4 183.9

Double bond: C3=C4

Angles: F1–C2–C3 118°, F1–C2–C4 119°, C3–C2–C4 53°, C2–C3–C4 63°, C2–C4–C3 65°, C2–C4–Br5 147°, C3–C4–Br5 149°

C=C(/C=C\C(N)=O)N(C)C:

C1: at (1.2, -240.0, 14.2)
C2: at (-11.8, -106.5, 25.9)
C3: at (-8.4, -49.6, 162.1)
C4: at (38.6, 65.8, 212.5)
C5: at (109.2, 183.3, 153.2)
N6: at (155.5, 174.5, 26.3)
O7: at (128.2, 281.3, 223.6)
N8: at (-23.8, -19.7, -84.3)
C9: at (-138.0, 71.4, -76.8)
C10: at (-16.6, -83.3, -214.4)
H11: at (1.7, -291.1, -80.7)
H12: at (15.8, -299.6, 103.0)
H13: at (-49.3, -117.9, 235.7)
H14: at (27.7, 80.0, 319.2)
H15: at (118.1, 104.0, -36.0)
H16: at (196.0, 258.5, -11.3)
H17: at (-128.2, 146.8, -154.6)
H18: at (-140.4, 121.1, 19.7)
H19: at (-232.5, 17.7, -91.2)
H20: at (-19.5, -6.0, -290.9)
H21: at (76.6, -138.5, -223.8)
H22: at (-100.3, -152.1, -231.7)

Bonds of each atom but hydrogen, with their lengths:
C1: C2 134.6, H11 107.8, H12 107.9
C2: C1 134.6, C3 147.6, N8 140.8
C3: C2 147.6, C4 134.4, H13 108.4
C4: C3 134.4, C5 149.4, H14 108.2
C5: C4 149.4, N6 135.4, O7 122.2
N6: C5 135.4, H15 101.2, H16 100.5
O7: C5 122.2
N8: C2 140.8, C9 146.3, C10 145.0
C9: N8 146.3, H17 108.8, H18 108.6, H19 109.6
C10: N8 145.0, H20 108.8, H21 108.7, H22 109.7

Double bonds: C1=C2, C3=C4, C5=O7

Angles: C1–C2–C3 117°, C1–C2–N8 123°, C3–C2–N8 119°, C2–C3–C4 133°, C3–C4–C5 134°, C4–C5–N6 119°, C4–C5–O7 118°, N6–C5–O7 123°, C2–N8–C9 114°, C2–N8–C10 115°, C9–N8–C10 111°